Computed conformers (gas phase, atoms numbered as in the SMILES, hydrogens last, from a machine-learned potential, ±0.004 eV)

COC1CCN(S)CC1

conformer: shape, relative energy (eV)
1: C1-O2-C3-C4 77°; C5-N6-S7-H18 64°; O2 on C3 axial; S7 on N6 equatorial, 0.000
2: C1-O2-C3-C4 -167°; C5-N6-S7-H18 64°; O2 on C3 equatorial; S7 on N6 equatorial, 0.007
3: C1-O2-C3-C4 166°; C5-N6-S7-H18 -118°; O2 on C3 axial; S7 on N6 equatorial, 0.118
4: C1-O2-C3-C4 -71°; C5-N6-S7-H18 -117°; O2 on C3 equatorial; S7 on N6 equatorial, 0.119
5: C1-O2-C3-C4 68°; C5-N6-S7-H18 -116°; O2 on C3 equatorial; S7 on N6 equatorial, 0.210

COC(=O)/C=C/C=N/c1ccc(N)cc1

1: C1-O2-C3-O4 0°; O2-C3-C5-C6 -180°; C5-C6-C7-N8 180°; C7-N8-C9-C10 -148°; C11-C12-N13-H24 -26°, 0.000
2: C1-O2-C3-O4 0°; O2-C3-C5-C6 180°; C5-C6-C7-N8 -179°; C7-N8-C9-C10 150°; C11-C12-N13-H24 -156°, 0.002
3: C1-O2-C3-O4 0°; O2-C3-C5-C6 0°; C5-C6-C7-N8 179°; C7-N8-C9-C10 -149°; C11-C12-N13-H24 -156°, 0.013
4: C1-O2-C3-O4 0°; O2-C3-C5-C6 -180°; C5-C6-C7-N8 -4°; C7-N8-C9-C10 148°; C11-C12-N13-H24 -26°, 0.094

COC(=O)/C=C/C=N\c1ccc(N)cc1

1: C1-O2-C3-O4 0°; O2-C3-C5-C6 180°; C5-C6-C7-N8 175°; C7-N8-C9-C10 132°; C11-C12-N13-H24 -27°, 0.000
2: C1-O2-C3-O4 0°; O2-C3-C5-C6 1°; C5-C6-C7-N8 -175°; C7-N8-C9-C10 -131°; C11-C12-N13-H24 157°, 0.023
3: C1-O2-C3-O4 0°; O2-C3-C5-C6 -179°; C5-C6-C7-N8 180°; C7-N8-C9-C10 89°; C11-C12-N13-H24 -27°, 0.039
4: C1-O2-C3-O4 0°; O2-C3-C5-C6 179°; C5-C6-C7-N8 179°; C7-N8-C9-C10 88°; C11-C12-N13-H24 155°, 0.041
5: C1-O2-C3-O4 0°; O2-C3-C5-C6 0°; C5-C6-C7-N8 180°; C7-N8-C9-C10 92°; C11-C12-N13-H24 155°, 0.050

COC(=O)/C=C\C=N/c1ccc(N)cc1

1: C1-O2-C3-O4 0°; O2-C3-C5-C6 173°; C5-C6-C7-N8 169°; C7-N8-C9-C10 133°; C11-C12-N13-H24 28°, 0.000
2: C1-O2-C3-O4 0°; O2-C3-C5-C6 9°; C5-C6-C7-N8 -167°; C7-N8-C9-C10 -135°; C11-C12-N13-H24 -156°, 0.054
3: C1-O2-C3-O4 -1°; O2-C3-C5-C6 -10°; C5-C6-C7-N8 168°; C7-N8-C9-C10 -52°; C11-C12-N13-H24 156°, 0.059

COC(=O)/C=C\C=N\c1ccc(N)cc1

1: C1-O2-C3-O4 0°; O2-C3-C5-C6 -176°; C5-C6-C7-N8 -177°; C7-N8-C9-C10 154°; C11-C12-N13-H24 157°, 0.000
2: C1-O2-C3-O4 0°; O2-C3-C5-C6 178°; C5-C6-C7-N8 177°; C7-N8-C9-C10 -155°; C11-C12-N13-H24 157°, 0.000
3: C1-O2-C3-O4 0°; O2-C3-C5-C6 2°; C5-C6-C7-N8 -178°; C7-N8-C9-C10 151°; C11-C12-N13-H24 -26°, 0.076
4: C1-O2-C3-O4 0°; O2-C3-C5-C6 -180°; C5-C6-C7-N8 -180°; C7-N8-C9-C10 91°; C11-C12-N13-H24 155°, 0.139

CC(C)(C)/C=N\CCN

1: C1-C2-C5-N6 -172°; C5-N6-C7-C8 -139°; N6-C7-C8-N9 65°; C7-C8-N9-H24 -65°, 0.000
2: C1-C2-C5-N6 -48°; C5-N6-C7-C8 -157°; N6-C7-C8-N9 -64°; C7-C8-N9-H24 58°, 0.012
3: C1-C2-C5-N6 76°; C5-N6-C7-C8 -159°; N6-C7-C8-N9 60°; C7-C8-N9-H24 62°, 0.026
4: C1-C2-C5-N6 67°; C5-N6-C7-C8 111°; N6-C7-C8-N9 177°; C7-C8-N9-H24 -69°, 0.070
5: C1-C2-C5-N6 -50°; C5-N6-C7-C8 -151°; N6-C7-C8-N9 -179°; C7-C8-N9-H24 71°, 0.071